## Calculated enthalpies of homolysis (isolated molecules, 298.15 K, ±2 kJ/mol)

### NC(=O)c1ccc(CO)s1

bond: radicals formed, enthalpy of homolysis (kJ/mol)
C-N: amino radical ([NH2]) + O=[C]c1ccc(CO)s1, 407
C-C: N[C]=O + OCc1cc[c]s1, 441
C-C: NC(=O)c1cc[c]s1 + [CH2]O, 435
C-O: [CH2]c1ccc(C(N)=O)s1 + hydroxyl radical ([OH]), 325
N-H: [NH]C(=O)c1ccc(CO)s1 + hydrogen atom ([H]), 465
C-H: NC(=O)c1[c]cc(CO)s1 + hydrogen atom ([H]), 481
C-H: NC(=O)c1c[c]c(CO)s1 + hydrogen atom ([H]), 484
C-H: NC(=O)c1ccc([CH]O)s1 + hydrogen atom ([H]), 341
O-H: NC(=O)c1ccc(C[O])s1 + hydrogen atom ([H]), 444

### NC(=O)c1ccc([N+](=O)[O-])s1

C-N: amino radical ([NH2]) + O=[C]c1ccc([N+](=O)[O-])s1, 412
C-C: N[C]=O + O=[N+]([O-])c1cc[c]s1, 437
N-H: [NH]C(=O)c1ccc([N+](=O)[O-])s1 + hydrogen atom ([H]), 465
C-H: NC(=O)c1[c]cc([N+](=O)[O-])s1 + hydrogen atom ([H]), 481
C-H: NC(=O)c1c[c]c([N+](=O)[O-])s1 + hydrogen atom ([H]), 495
C-N: NC(=O)c1cc[c]s1 + O=[N+][O-], 306

### 2-carbamoylthiophene (NC(=O)c1cccs1)

C-N: amino radical ([NH2]) + O=[C]c1cccs1, 406
C-C: N[C]=O + [c]1cccs1, 442
N-H: [NH]C(=O)c1cccs1 + hydrogen atom ([H]), 462
C-H: NC(=O)c1[c]ccs1 + hydrogen atom ([H]), 479
C-H: NC(=O)c1c[c]cs1 + hydrogen atom ([H]), 484
C-H: NC(=O)c1cc[c]s1 + hydrogen atom ([H]), 492